Calculated positions (Å) and forces (kcal/mol/Å, ±0.2), distorted molecules. Atoms in the order of the SMILES, hydrogens last

C[S@@](=O)CC(=S)CCO:

Energy above the relaxed shape: 27.8 kcal/mol

Positions:
C1 -0.004 1.288 1.914
S2 0.959 -0.166 1.825
O3 -0.036 -1.316 1.697
C4 1.807 0.085 0.158
C5 0.719 0.399 -0.936
S6 0.528 1.752 -1.542
C7 0.013 -0.849 -1.434
C8 -1.506 -0.688 -1.305
O9 -1.954 -0.353 -0.052
H10 0.686 2.201 1.815
H11 -0.641 1.385 1.168
H12 -0.443 1.271 2.919
H13 2.319 -0.814 0.061
H14 2.400 0.953 0.339
H15 0.263 -1.142 -2.471
H16 0.240 -1.797 -0.828
H17 -1.851 0.139 -1.929
H18 -2.018 -1.580 -1.704
H19 -1.490 -0.903 0.533

Forces:
C1 86.3 45.3 75.6
S2 -4.6 -41.0 -12.9
O3 23.2 22.9 1.8
C4 -79.4 41.3 11.2
C5 63.9 -162.8 60.4
S6 -20.9 140.4 -54.7
C7 -16.4 -46.5 22.4
C8 -13.2 6.7 -50.4
O9 -21.3 25.8 -3.9
H10 -16.0 -30.3 10.3
H11 -77.0 -0.4 -74.1
H12 -2.2 2.5 -9.8
H13 22.7 -34.0 -13.3
H14 16.6 9.8 -1.2
H15 -0.5 14.8 8.0
H16 3.5 35.1 -12.2
H17 5.6 -1.2 -7.0
H18 7.3 0.0 4.4
H19 22.5 -28.4 45.3

O=[N+]([O-])c1ccc(CSCCCO)cc1:

Energy above the relaxed shape: 10.0 kcal/mol

Positions:
O1 -3.389 2.240 -3.151
N2 -2.127 2.435 -3.295
O3 -1.567 2.848 -4.297
C4 -1.314 1.972 -2.144
C5 -1.946 1.502 -1.062
C6 -1.153 1.131 0.032
C7 0.264 1.205 0.039
C8 1.085 0.794 1.217
S9 2.223 -0.509 0.775
C10 1.107 -1.801 0.115
C11 0.056 -2.328 1.100
C12 0.628 -2.932 2.390
O13 1.011 -1.925 3.349
C14 0.806 1.761 -1.135
C15 0.076 2.116 -2.223
H16 -3.015 1.414 -0.967
H17 -1.637 0.772 0.948
H18 1.697 1.606 1.530
H19 0.451 0.474 2.030
H20 0.651 -1.384 -0.753
H21 1.777 -2.578 -0.178
H22 -0.472 -3.126 0.576
H23 -0.654 -1.565 1.382
H24 -0.153 -3.479 2.875
H25 1.456 -3.620 2.188
H26 1.756 -1.446 2.954
H27 1.882 1.769 -1.188
H28 0.537 2.527 -3.136

Forces:
O1 65.3 21.0 -19.0
N2 -54.5 -32.8 12.2
O3 -11.1 1.2 11.7
C4 17.2 32.0 -51.5
C5 -5.7 -19.2 52.9
C6 17.5 -11.5 25.1
C7 -51.2 20.6 -24.6
C8 -17.4 -8.7 -17.4
S9 14.1 -15.4 -1.4
C10 -5.5 17.2 30.6
C11 20.7 -12.6 0.0
C12 4.8 22.1 0.8
O13 3.8 -7.3 -13.5
C14 35.4 -24.0 24.0
C15 -16.7 12.5 -24.9
H16 -0.5 2.5 -7.2
H17 0.9 1.8 -9.8
H18 12.1 14.2 8.9
H19 -3.6 0.0 6.5
H20 -9.9 4.3 -17.1
H21 10.6 -13.6 -5.5
H22 -4.8 0.8 -0.5
H23 -6.0 5.7 -1.1
H24 -9.0 -9.5 6.7
H25 -0.1 2.7 -1.4
H26 -4.9 -3.6 2.8
H27 6.4 7.0 -3.0
H28 -8.0 -7.4 15.5

O=C(O)c1cccc(/C=C/c2ccco2)c1:

Energy above the relaxed shape: 40.8 kcal/mol

Positions:
O1 -0.691 4.002 -0.553
C2 0.456 3.965 -0.511
O3 1.311 4.944 -0.602
C4 1.207 2.711 -0.305
C5 2.584 2.597 -0.251
C6 3.225 1.401 -0.073
C7 2.421 0.160 0.102
C8 1.043 0.234 0.036
C9 0.282 -0.969 0.119
C10 -1.074 -1.055 0.177
C11 -1.803 -2.283 0.212
C12 -3.049 -2.639 0.205
C13 -3.184 -4.082 0.332
C14 -1.999 -4.490 0.551
O15 -1.056 -3.454 0.450
C16 0.382 1.449 -0.153
H17 0.686 5.776 -0.706
H18 3.159 3.495 -0.345
H19 4.219 1.313 0.021
H20 2.929 -0.779 0.151
H21 0.813 -1.863 0.339
H22 -1.700 -0.211 -0.104
H23 -3.900 -1.976 0.062
H24 -4.115 -4.615 0.419
H25 -1.530 -5.511 0.707
H26 -0.696 1.595 -0.249

Forces:
O1 -129.0 25.6 -8.6
C2 112.5 -68.1 15.4
O3 -33.7 110.5 -13.7
C4 -51.6 -103.5 11.3
C5 1.5 17.5 -0.8
C6 -112.7 -74.3 13.4
C7 43.9 80.7 -20.9
C8 -14.2 17.4 -8.1
C9 -41.5 -19.0 23.6
C10 7.7 11.7 -33.5
C11 85.5 -32.9 27.1
C12 -111.8 -1.5 -19.4
C13 -92.6 54.5 1.2
C14 144.4 -57.5 8.5
O15 -15.1 -9.2 0.9
C16 52.9 87.5 -12.9
H17 46.4 -46.0 5.1
H18 6.9 6.6 -1.4
H19 79.4 -1.9 2.5
H20 3.2 -9.7 5.9
H21 10.8 -15.8 -1.7
H22 3.8 1.1 9.6
H23 7.5 -2.7 1.1
H24 2.8 -1.4 -4.6
H25 -17.6 37.8 -3.8
H26 10.7 -7.6 3.5

O=C[C@@H](/C=C\B(O)O)C(F)F:

Energy above the relaxed shape: 22.4 kcal/mol

Positions:
O1 -0.197 0.455 2.968
C2 -0.407 0.380 1.785
C3 0.682 0.131 0.747
C4 0.425 0.916 -0.510
C5 -0.441 0.575 -1.477
B6 -1.404 -0.728 -1.698
O7 -2.018 -0.892 -2.716
O8 -1.365 -1.572 -0.495
C9 2.041 0.414 1.340
F10 2.209 1.751 1.518
F11 3.010 0.006 0.477
H12 -1.424 0.465 1.370
H13 0.628 -0.937 0.531
H14 0.976 1.845 -0.591
H15 -0.525 1.267 -2.308
H16 -2.561 -1.680 -2.755
H17 -1.919 -2.343 -0.623
H18 2.199 -0.074 2.297

Forces:
O1 0.4 0.2 2.5
C2 -0.4 -0.6 -2.7
C3 -0.4 0.5 0.2
C4 -4.3 -6.5 -0.6
C5 -21.9 -17.4 -20.7
B6 159.4 46.0 258.1
O7 -117.7 -40.7 -182.4
O8 -12.9 19.6 -52.1
C9 -1.3 -0.3 0.5
F10 0.5 0.6 -0.1
F11 0.8 -0.1 -0.4
H12 0.4 -0.2 -0.3
H13 -0.6 -0.4 -0.5
H14 -0.8 0.2 -0.6
H15 3.7 5.8 0.4
H16 -3.9 -0.2 -7.6
H17 -1.3 -6.5 6.0
H18 0.2 0.0 0.2